Conformers (computed, gas phase, atoms numbered as in the SMILES, hydrogens last, ±0.4 kJ/mol)

C#C[C@@H]1C[C@H]2CN[C@@H]2C[C@@H]1C(=O)OC

conformer: shape, ΔE (kJ/mol)
1: C9-C10-C11-O12 -3°; C10-C11-O13-C14 178°; C2 on C3 axial; C6 on C5 equatorial; N7 on C8 equatorial; C11 on C10 equatorial, 0.0
2: C9-C10-C11-O12 175°; C10-C11-O13-C14 -178°; C2 on C3 axial; C6 on C5 equatorial; N7 on C8 equatorial; C11 on C10 equatorial, 2.3
3: C9-C10-C11-O12 -4°; C10-C11-O13-C14 178°; C2 on C3 axial; C6 on C5 equatorial; N7 on C8 equatorial; C11 on C10 equatorial, 10.3
4: C9-C10-C11-O12 175°; C10-C11-O13-C14 -179°; C2 on C3 axial; C6 on C5 equatorial; N7 on C8 equatorial; C11 on C10 equatorial, 13.0

C#CCCN=C=O

1: C2-C3-C4-N5 -62°; C3-C4-N5-C6 63°, 0.0
2: C2-C3-C4-N5 -180°; C3-C4-N5-C6 179°, 3.2

N[C@@H](CCCCC1CCCCCC1)c1nsc(S(N)(=O)=O)n1

1: H23-N1-C2-C3 177°; N1-C2-C3-C4 -179°; C2-C3-C4-C5 -179°; C3-C4-C5-C6 179°; C4-C5-C6-C7 -169°, 0.0
2: H23-N1-C2-C3 -70°; N1-C2-C3-C4 -65°; C2-C3-C4-C5 -180°; C3-C4-C5-C6 179°; C4-C5-C6-C7 -177°, 0.8
3: H23-N1-C2-C3 176°; N1-C2-C3-C4 -60°; C2-C3-C4-C5 -65°; C3-C4-C5-C6 180°; C4-C5-C6-C7 59°, 1.9
4: H23-N1-C2-C3 -69°; N1-C2-C3-C4 -65°; C2-C3-C4-C5 177°; C3-C4-C5-C6 180°; C4-C5-C6-C7 179°, 2.0
5: H23-N1-C2-C3 75°; N1-C2-C3-C4 57°; C2-C3-C4-C5 72°; C3-C4-C5-C6 173°; C4-C5-C6-C7 -174°, 2.3

C[C@@H]1CCC(=O)[C@@H](C=O)C1

1: C5-C7-C8-O9 126°, 0.0
2: C5-C7-C8-O9 5°, 2.2
3: C5-C7-C8-O9 130°, 6.0
4: C5-C7-C8-O9 133°, 11.1
5: C5-C7-C8-O9 135°, 14.6